A distorted molecule, calculated positions (Å) and forces (eV/Å, ±0.009). Atoms in the order of the SMILES, hydrogens last

FC(F)(F)[C@H]1C=C[C@H]([C@@H]2CO2)C=C1

Energy above the relaxed shape: 0.239 eV

Positions:
F1 -1.868 2.724 -0.298
C2 -1.071 2.621 -1.362
F3 -1.856 2.567 -2.447
F4 -0.366 3.758 -1.446
C5 -0.154 1.413 -1.287
C6 0.767 1.526 -0.108
C7 0.851 0.597 0.842
C8 0.011 -0.678 0.918
C9 0.990 -1.864 0.880
C10 0.665 -3.064 1.646
O11 1.622 -2.118 2.133
C12 -0.863 -0.777 -0.334
C13 -0.958 0.146 -1.288
H14 0.431 1.470 -2.212
H15 1.382 2.414 -0.052
H16 1.544 0.730 1.663
H17 -0.530 -0.721 1.767
H18 1.650 -1.960 0.024
H19 1.078 -4.019 1.351
H20 -0.264 -3.095 2.202
H21 -1.468 -1.672 -0.402
H22 -1.639 0.000 -2.115

Forces:
F1 -0.006 -0.004 -0.004
C2 0.016 0.007 -0.001
F3 -0.010 -0.002 0.000
F4 0.000 0.007 0.006
C5 -0.075 0.043 0.021
C6 -0.071 -0.164 -0.001
C7 -0.521 -0.354 0.595
C8 2.936 0.451 -4.946
C9 -0.659 0.313 0.612
C10 0.073 -0.078 0.004
O11 0.108 -0.121 0.034
C12 -0.133 -0.043 0.877
C13 0.132 -0.004 0.125
H14 0.002 -0.006 0.010
H15 0.073 -0.043 -0.031
H16 0.067 0.071 -0.009
H17 -1.813 -0.169 2.868
H18 -0.127 0.192 -0.040
H19 0.001 -0.009 0.023
H20 0.002 -0.016 -0.011
H21 -0.048 -0.023 -0.083
H22 0.051 -0.048 -0.047